**Calculated bonds broken and formed (isolated molecules, 298.15 K, bond dissociation enthalpies in kJ/mol, from a machine-learned potential, ±2 kJ/mol)**

Cn1ncnc1[N+](=O)[O-] + F (hydrogen fluoride) -> Cn1ncnc1F + O=[NH+][O-]: ΔH 24.6 kJ/mol
  broken: C-N in Cn1ncnc1[N+](=O)[O-] 292.8, F-H in F (hydrogen fluoride) 570.3
  formed: C-F in Cn1ncnc1F 544.0, N-H in O=[NH+][O-] 294.5

Cn1ncnn1 + O (water) -> Cn1nnc(O)n1 + [H][H] (hydrogen): ΔH 59.7 kJ/mol
  broken: C-H in Cn1ncnn1 507.4, O-H in O (water) 496.4
  formed: C-O in Cn1nnc(O)n1 508.7, H-H in [H][H] (hydrogen) 435.4